Reaction energies (computed, isolated molecules, 298.15 K, machine-learned potential, ±0.02 eV):

| reaction | type | heat of reaction (eV) |
| --- | --- | --- |
| O=[N+]([O-])CC#CCCl + ClCl ⇌ O=[N+]([O-])C(Cl)C#CCCl + Cl | chlorination of a saturated carbon | -0.951 |
| O=[N+]([O-])CC#CCCl + 3 [H][H] ⇌ NCC#CCCl + 2 O | reduction of the nitro group with hydrogen | -4.686 |
| O=[N+]([O-])CC#CCCl + O ⇌ O=[N+]([O-])CC#CCO + Cl | exchange of chlorine for hydroxyl | 0.177 |
| O=[N+]([O-])CC#CCCl + C ⇌ C#CCCl + CC[N+](=O)[O-] | exchange of groups with methane | 0.011 |